**Conformers (calculated, isolated molecules, atoms numbered as in the SMILES, hydrogens last, ±0.4 kJ/mol)**

NCO/N=C(/OC(F)F)c1nnn[nH]1

conformer: shape | energy above the lowest (kJ/mol)
- 1: H15-N1-C2-O3 -59°; N1-C2-O3-N4 -67°; C2-O3-N4-C5 176°; N4-C5-O6-C7 -4°; C5-O6-C7-F8 78°; hydrogen bond N14-H···O3 2.09 Å | 0.0
- 2: H15-N1-C2-O3 -59°; N1-C2-O3-N4 -68°; C2-O3-N4-C5 178°; N4-C5-O6-C7 -125°; C5-O6-C7-F8 51°; hydrogen bond N14-H···O3 2.09 Å | 4.3
- 3: H15-N1-C2-O3 -64°; N1-C2-O3-N4 -178°; C2-O3-N4-C5 180°; N4-C5-O6-C7 -4°; C5-O6-C7-F8 -164°; hydrogen bond N14-H···O3 2.08 Å | 6.1
- 4: H15-N1-C2-O3 -65°; N1-C2-O3-N4 66°; C2-O3-N4-C5 -178°; N4-C5-O6-C7 -3°; C5-O6-C7-F8 -59°; hydrogen bond N14-H···O3 2.08 Å | 6.3
- 5: H15-N1-C2-O3 -64°; N1-C2-O3-N4 180°; C2-O3-N4-C5 180°; N4-C5-O6-C7 0°; C5-O6-C7-F8 -60°; hydrogen bond N14-H···O3 2.07 Å | 13.0

NCO/N=C(\OC(F)F)c1nnn[nH]1

- 1: H15-N1-C2-O3 -58°; N1-C2-O3-N4 -71°; C2-O3-N4-C5 176°; N4-C5-O6-C7 146°; C5-O6-C7-F8 -171° | 0.0
- 2: H15-N1-C2-O3 61°; N1-C2-O3-N4 178°; C2-O3-N4-C5 180°; N4-C5-O6-C7 -146°; C5-O6-C7-F8 55° | 2.9
- 3: H15-N1-C2-O3 65°; N1-C2-O3-N4 -70°; C2-O3-N4-C5 170°; N4-C5-O6-C7 -37°; C5-O6-C7-F8 -165° | 4.0
- 4: H15-N1-C2-O3 59°; N1-C2-O3-N4 67°; C2-O3-N4-C5 -175°; N4-C5-O6-C7 -64°; C5-O6-C7-F8 172° | 6.2
- 5: H15-N1-C2-O3 -62°; N1-C2-O3-N4 176°; C2-O3-N4-C5 175°; N4-C5-O6-C7 -38°; C5-O6-C7-F8 -165° | 8.8

Cc1cnc(C(C)(C)C)c(N(C)c2ncc(N(C)CCO)[nH]2)c1

- 1: N4-C5-C6-C7 -123°; C5-C10-N11-C12 -107°; C10-N11-C13-N14 146°; C15-C16-N17-C18 20°; C16-N17-C19-C20 -64°; hydrogen bond N22-H···O21 2.23 Å | 0.0
- 2: N4-C5-C6-C7 -122°; C5-C10-N11-C12 -109°; C10-N11-C13-N14 148°; C15-C16-N17-C18 112°; C16-N17-C19-C20 -159° | 5.1
- 3: N4-C5-C6-C7 -69°; C5-C10-N11-C12 127°; C10-N11-C13-N14 9°; C15-C16-N17-C18 -19°; C16-N17-C19-C20 62°; hydrogen bond N22-H···O21 2.17 Å | 17.3
- 4: N4-C5-C6-C7 -2°; C5-C10-N11-C12 -106°; C10-N11-C13-N14 141°; C15-C16-N17-C18 10°; C16-N17-C19-C20 -148° | 17.8
- 5: N4-C5-C6-C7 -1°; C5-C10-N11-C12 -106°; C10-N11-C13-N14 138°; C15-C16-N17-C18 -116°; C16-N17-C19-C20 161° | 18.1

COc1ccc2cccc(OC(C)=O)c2c1

- 1: C1-O2-C3-C4 -179°; C9-C10-O11-C12 98°; C10-O11-C12-C13 178° | 0.0
- 2: C1-O2-C3-C4 180°; C9-C10-O11-C12 -80°; C10-O11-C12-C13 -180° | 0.4
- 3: C1-O2-C3-C4 -179°; C9-C10-O11-C12 74°; C10-O11-C12-C13 -179° | 0.6
- 4: C1-O2-C3-C4 0°; C9-C10-O11-C12 96°; C10-O11-C12-C13 177° | 7.8
- 5: C1-O2-C3-C4 -180°; C9-C10-O11-C12 -98°; C10-O11-C12-C13 7° | 9.7

CC(=O)Nc1ccc2cc(C(=O)O)oc2c1

- 1: C1-C2-N4-C5 178°; C2-N4-C5-C6 -179°; C9-C10-C11-O12 -1°; C10-C11-O13-H24 -180° | 0.0
- 2: C1-C2-N4-C5 178°; C2-N4-C5-C6 -179°; C9-C10-C11-O12 180°; C10-C11-O13-H24 180° | 0.8
- 3: C1-C2-N4-C5 -177°; C2-N4-C5-C6 -2°; C9-C10-C11-O12 180°; C10-C11-O13-H24 -180° | 2.8
- 4: C1-C2-N4-C5 -178°; C2-N4-C5-C6 -3°; C9-C10-C11-O12 0°; C10-C11-O13-H24 180° | 3.1
- 5: C1-C2-N4-C5 178°; C2-N4-C5-C6 -178°; C9-C10-C11-O12 0°; C10-C11-O13-H24 0° | 5.1

C=CC[C@H](F)C[C@H]1CO1

- 1: C1-C2-C3-C4 -110°; C2-C3-C4-F5 -168°; C3-C4-C6-C7 60°; C4-C6-C7-C8 -153° | 0.0
- 2: C1-C2-C3-C4 106°; C2-C3-C4-F5 -179°; C3-C4-C6-C7 54°; C4-C6-C7-C8 -153° | 0.2
- 3: C1-C2-C3-C4 -120°; C2-C3-C4-F5 -62°; C3-C4-C6-C7 54°; C4-C6-C7-C8 -154° | 2.0
- 4: C1-C2-C3-C4 123°; C2-C3-C4-F5 66°; C3-C4-C6-C7 -60°; C4-C6-C7-C8 -135° | 2.2
- 5: C1-C2-C3-C4 121°; C2-C3-C4-F5 64°; C3-C4-C6-C7 -165°; C4-C6-C7-C8 -21° | 2.9